**Conformers (calculated, isolated molecules, atoms numbered as in the SMILES, hydrogens last, machine-learned potential, ±0.4 kJ/mol)**

O[C@@H](CBr)CCc1ccccc1

conformer  shape                                                                                      ΔE (kJ/mol)
1          H13-O1-C2-C3 57°; O1-C2-C3-Br4 -62°; O1-C2-C5-C6 59°; C2-C5-C6-C7 61°; C5-C6-C7-C8 78°     0.00
2          H13-O1-C2-C3 56°; O1-C2-C3-Br4 -62°; O1-C2-C5-C6 61°; C2-C5-C6-C7 179°; C5-C6-C7-C8 87°    3.00
3          H13-O1-C2-C3 -63°; O1-C2-C3-Br4 67°; O1-C2-C5-C6 180°; C2-C5-C6-C7 -56°; C5-C6-C7-C8 -57°  5.33
4          H13-O1-C2-C3 53°; O1-C2-C3-Br4 -62°; O1-C2-C5-C6 157°; C2-C5-C6-C7 67°; C5-C6-C7-C8 68°    5.96
5          H13-O1-C2-C3 56°; O1-C2-C3-Br4 -63°; O1-C2-C5-C6 -59°; C2-C5-C6-C7 176°; C5-C6-C7-C8 91°   6.93

NS(=O)(=O)/C(F)=C\[C@@H](Sc1ccccc1)c1cccnn1

conformer  shape                                                                                                                           ΔE (kJ/mol)
1          H22-N1-S2-O3 -170°; N1-S2-C5-F6 -92°; C5-C7-C8-S9 134°; C7-C8-S9-C10 -170°; C8-S9-C10-C11 55°; hydrogen bond N1-H···N21 2.07 Å  0.00
2          H22-N1-S2-O3 43°; N1-S2-C5-F6 86°; C5-C7-C8-S9 78°; C7-C8-S9-C10 -168°; C8-S9-C10-C11 69°                                       2.19
3          H22-N1-S2-O3 33°; N1-S2-C5-F6 -87°; C5-C7-C8-S9 139°; C7-C8-S9-C10 -56°; C8-S9-C10-C11 -43°; hydrogen bond N1-H···N21 2.18 Å    7.54
4          H22-N1-S2-O3 -20°; N1-S2-C5-F6 81°; C5-C7-C8-S9 78°; C7-C8-S9-C10 -170°; C8-S9-C10-C11 -110°                                    8.89
5          H22-N1-S2-O3 47°; N1-S2-C5-F6 -55°; C5-C7-C8-S9 91°; C7-C8-S9-C10 -168°; C8-S9-C10-C11 -110°                                    10.69

CC#C[C@H]1CC[C@@H](c2ccco2)CC1

conformer  shape                                                   ΔE (kJ/mol)
1          C6-C7-C8-C9 -118°; C3 on C4 axial; C8 on C7 equatorial  0.00
2          C6-C7-C8-C9 62°; C3 on C4 equatorial; C8 on C7 axial    9.57
3          C6-C7-C8-C9 11°                                         23.87
4          C6-C7-C8-C9 -116°                                       25.05
5          C6-C7-C8-C9 6°                                          25.61

CC#C[C@H]1CC[C@H](c2ccco2)CC1

conformer  shape                                                       ΔE (kJ/mol)
1          C6-C7-C8-C9 119°; C3 on C4 equatorial; C8 on C7 equatorial  0.00
2          C6-C7-C8-C9 -61°; C3 on C4 equatorial; C8 on C7 equatorial  4.42
3          C6-C7-C8-C9 121°                                            25.84
4          C6-C7-C8-C9 121°                                            25.96
5          C6-C7-C8-C9 -8°                                             27.08